**Conformers (computed, isolated molecules, atoms numbered as in the SMILES, hydrogens last, ±0.1 kcal/mol)**

NNc1cc(C#CF)c(Cl)c([C@H](N)Br)c1C(=O)F

conformer: shape | energy above the lowest (kcal/mol)
1: H19-N1-N2-C3 -138°; N1-N2-C3-C4 12°; C9-C11-C12-N13 60°; C11-C12-N13-H24 175°; C11-C15-C16-O17 -150°; hydrogen bond N2-H···O17 1.95 Å | 0.00
2: H19-N1-N2-C3 138°; N1-N2-C3-C4 -12°; C9-C11-C12-N13 54°; C11-C12-N13-H24 -62°; C11-C15-C16-O17 148°; hydrogen bond N2-H···O17 1.95 Å | 0.16
3: H19-N1-N2-C3 -97°; N1-N2-C3-C4 145°; C9-C11-C12-N13 -114°; C11-C12-N13-H24 173°; C11-C15-C16-O17 -56°; hydrogen bond N13-H···O17 1.99 Å | 0.75
4: H19-N1-N2-C3 138°; N1-N2-C3-C4 -25°; C9-C11-C12-N13 -150°; C11-C12-N13-H24 72°; C11-C15-C16-O17 -139°; hydrogen bond N2-H···O17 2.04 Å | 3.69
5: H19-N1-N2-C3 -93°; N1-N2-C3-C4 -139°; C9-C11-C12-N13 -147°; C11-C12-N13-H24 -80°; C11-C15-C16-O17 60°; hydrogen bond N13-H···O17 2.11 Å | 4.00

NNc1cc(C(=O)Nc2cccc(F)c2)ccn1

1: H19-N1-N2-C3 -84°; N1-N2-C3-C4 -166°; C4-C5-C6-O7 -24°; C5-C6-N8-C9 -179°; C6-N8-C9-C10 172° | 0.00
2: H19-N1-N2-C3 -97°; N1-N2-C3-C4 -25°; C4-C5-C6-O7 -156°; C5-C6-N8-C9 -179°; C6-N8-C9-C10 -175° | 0.45
3: H19-N1-N2-C3 -80°; N1-N2-C3-C4 21°; C4-C5-C6-O7 24°; C5-C6-N8-C9 178°; C6-N8-C9-C10 -173° | 0.47
4: H19-N1-N2-C3 26°; N1-N2-C3-C4 -167°; C4-C5-C6-O7 -150°; C5-C6-N8-C9 -179°; C6-N8-C9-C10 -173° | 0.62
5: H19-N1-N2-C3 -83°; N1-N2-C3-C4 -166°; C4-C5-C6-O7 38°; C5-C6-N8-C9 25°; C6-N8-C9-C10 33° | 3.67